A relaxed molecule: calculated positions (nm); atoms in the order of the SMILES, hydrogens last

atom x y z
O1 -0.2231 0.0048 0.0224
C2 -0.1712 -0.0531 -0.0669
Cl3 -0.2657 -0.1168 -0.2029
C4 -0.0241 -0.0824 -0.0822
C5 0.0541 -0.0350 0.0386
O6 0.0916 -0.1123 0.1236
C7 0.0850 0.1121 0.0495
O8 0.1546 0.1413 0.1668
H9 -0.0113 -0.1898 -0.0943
H10 0.0099 -0.0335 -0.1737
H11 0.1437 0.1406 -0.0386
H12 -0.0095 0.1671 0.0452
H13 0.1663 0.0571 0.2127

SMILES: O=C(Cl)CC(=O)CO